Calculated geometry (gas phase, Å, at the energy minimum):

27
C12H11BO3
C 0.9164 2.6994 0.1525
C -0.5883 -3.7261 -1.1438
O 0.9285 4.9295 1.3237
C -1.5584 -1.7937 1.0732
C -0.2106 -2.4395 -0.8988
C 0.9343 -3.1096 -2.6424
H -2.6816 -1.1221 2.7648
H 0.1214 -5.1203 -2.7637
C 0.1592 -4.1603 -2.2813
C -0.6137 -1.4547 0.0958
H -1.3116 -4.2948 -0.5873
H 1.2885 5.8179 1.2955
C -0.4715 0.7851 1.0247
B 1.3860 4.1740 0.2858
H -1.9807 -2.7885 1.0928
H -0.2940 2.7778 1.8466
O 0.7243 -2.0531 -1.8139
C -1.4131 0.4264 1.9911
C -0.0771 -0.1701 0.0829
H 0.6535 0.0808 -0.6719
C 0.0607 2.1522 1.0333
H -1.7246 1.1591 2.7238
H 1.6524 -2.9560 -3.4257
H 2.5285 4.1846 -1.3013
C -1.9521 -0.8561 2.0131
H 1.2762 2.0894 -0.6715
O 2.2473 4.7686 -0.5981
SMILES: OB(O)/C=C/c1cccc(-c2ccco2)c1